Computed electron affinities of radicals (isolated molecules, 298.15 K, from a machine-learned potential, ±0.02 eV):

| radical | anion | electron affinity (eV) |
| --- | --- | --- |
| O=C1NC(Cc2ccccc2)[C]1CO | O=C1NC(Cc2ccccc2)[C-]1CO | 2.190 |
| [O]CC1C(=O)NC1Cc1ccccc1 | O=C1NC(Cc2ccccc2)C1C[O-] | 2.429 |
| CSC(=O)[CH][Si](C)(C)C | CSC(=O)[CH-][Si](C)(C)C | 2.433 |
| C[N+]([O-])=CC[O] | C[N+]([O-])=CC[O-] | 2.442 |
| COC(O)([S])CCN | COC(O)([S-])CCN | 2.623 |
| C#Cc1cc(OC([CH2])=O)on1 | C#Cc1cc(OC([CH2-])=O)on1 | 2.755 |
| O=c1ccn([S])cc1 | O=c1ccn([S-])cc1 | 2.835 |
| [C]#Cc1cc(C)[nH]n1 | [C-]#Cc1cc(C)[nH]n1 | 2.973 |
| C#CC1=N[N]C(C)=C1 | C#Cc1cc(C)[n-]n1 | 2.976 |
| O=C1[N]C(Cc2ccccc2)C1CO | O=C1[N-]C(Cc2ccccc2)C1CO | 3.197 |
| CS(=O)NC(=S)[N]Br | CS(=O)NC(=S)[N-]Br | 3.545 |
| CS(=O)[N]C(=S)NBr | CS(=O)[N-]C(=S)NBr | 3.598 |
| [C]#Cc1cc(OC(C)=O)on1 | [C-]#Cc1cc(OC(C)=O)on1 | 3.695 |